**Calculated bond dissociation enthalpies (isolated molecules, 298.15 K, ±2 kJ/mol)**

O=[N+]([O-])c1cccc2cc[nH]c12

bond: radicals formed; bond dissociation enthalpy (kJ/mol)
C-H: O=[N+]([O-])c1[c]ccc2cc[nH]c12 + hydrogen atom, [H]; 484
C-H: O=[N+]([O-])c1c[c]cc2cc[nH]c12 + hydrogen atom, [H]; 476
C-H: O=[N+]([O-])c1cc[c]c2cc[nH]c12 + hydrogen atom, [H]; 475
C-H: O=[N+]([O-])c1cccc2[c]c[nH]c12 + hydrogen atom, [H]; 504
C-H: O=[N+]([O-])c1cccc2c[c][nH]c12 + hydrogen atom, [H]; 501
N-H: O=[N+]([O-])c1cccc2c1[N]C=C2 + hydrogen atom, [H]; 431
C-N: O=[N+][O-] + [c]1cccc2cc[nH]c12; 326

OCc1cc2cccc(Cl)c2[nH]1

C-O: hydroxyl radical, [OH] + [CH2]c1cc2cccc(Cl)c2[nH]1; 331
C-C: [CH2]O + Clc1cccc2c[c][nH]c12; 452
C-Cl: OCc1cc2ccc[c]c2[nH]1 + chlorine atom, [Cl]; 413
O-H: [O]Cc1cc2cccc(Cl)c2[nH]1 + hydrogen atom, [H]; 442
C-H: O[CH]c1cc2cccc(Cl)c2[nH]1 + hydrogen atom, [H]; 345
C-H: OCc1[c]c2cccc(Cl)c2[nH]1 + hydrogen atom, [H]; 502
C-H: OCc1cc2[c]ccc(Cl)c2[nH]1 + hydrogen atom, [H]; 475
C-H: OCc1cc2c[c]cc(Cl)c2[nH]1 + hydrogen atom, [H]; 474
C-H: OCc1cc2cc[c]c(Cl)c2[nH]1 + hydrogen atom, [H]; 480
N-H: OCC1=Cc2cccc(Cl)c2[N]1 + hydrogen atom, [H]; 387

OCc1cc2cccc(O)c2[nH]1

C-O: hydroxyl radical, [OH] + [CH2]c1cc2cccc(O)c2[nH]1; 332
C-C: [CH2]O + Oc1cccc2c[c][nH]c12; 451
C-O: OCc1cc2ccc[c]c2[nH]1 + hydroxyl radical, [OH]; 468
O-H: [O]Cc1cc2cccc(O)c2[nH]1 + hydrogen atom, [H]; 442
C-H: O[CH]c1cc2cccc(O)c2[nH]1 + hydrogen atom, [H]; 347
C-H: OCc1[c]c2cccc(O)c2[nH]1 + hydrogen atom, [H]; 502
C-H: OCc1cc2[c]ccc(O)c2[nH]1 + hydrogen atom, [H]; 477
C-H: OCc1cc2c[c]cc(O)c2[nH]1 + hydrogen atom, [H]; 473
C-H: OCc1cc2cc[c]c(O)c2[nH]1 + hydrogen atom, [H]; 476
O-H: [O]c1cccc2cc(CO)[nH]c12 + hydrogen atom, [H]; 336
N-H: OCC1=Cc2cccc(O)c2[N]1 + hydrogen atom, [H]; 369

OCc1cc2cccc(S)c2[nH]1

C-O: hydroxyl radical, [OH] + [CH2]c1cc2cccc(S)c2[nH]1; 331
C-C: [CH2]O + Sc1cccc2c[c][nH]c12; 451
C-S: OCc1cc2ccc[c]c2[nH]1 + sulfanyl radical, [SH]; 377
O-H: [O]Cc1cc2cccc(S)c2[nH]1 + hydrogen atom, [H]; 442
C-H: O[CH]c1cc2cccc(S)c2[nH]1 + hydrogen atom, [H]; 345
C-H: OCc1[c]c2cccc(S)c2[nH]1 + hydrogen atom, [H]; 501
C-H: OCc1cc2[c]ccc(S)c2[nH]1 + hydrogen atom, [H]; 474
C-H: OCc1cc2c[c]cc(S)c2[nH]1 + hydrogen atom, [H]; 473
C-H: OCc1cc2cc[c]c(S)c2[nH]1 + hydrogen atom, [H]; 477
S-H: OCc1cc2cccc([S])c2[nH]1 + hydrogen atom, [H]; 320
N-H: OCC1=Cc2cccc(S)c2[N]1 + hydrogen atom, [H]; 389

OCc1cc2ccccc2[nH]1

C-O: hydroxyl radical, [OH] + [CH2]c1cc2ccccc2[nH]1; 331
C-C: [CH2]O + [c]1cc2ccccc2[nH]1; 451
O-H: [O]Cc1cc2ccccc2[nH]1 + hydrogen atom, [H]; 441
C-H: O[CH]c1cc2ccccc2[nH]1 + hydrogen atom, [H]; 345
C-H: OCc1[c]c2ccccc2[nH]1 + hydrogen atom, [H]; 501
C-H: OCc1cc2[c]cccc2[nH]1 + hydrogen atom, [H]; 473
C-H: OCc1cc2c[c]ccc2[nH]1 + hydrogen atom, [H]; 473
C-H: OCc1cc2cc[c]cc2[nH]1 + hydrogen atom, [H]; 472
C-H: OCc1cc2ccc[c]c2[nH]1 + hydrogen atom, [H]; 475
N-H: OCC1=Cc2ccccc2[N]1 + hydrogen atom, [H]; 377

OCc1cccc2cc(Br)[nH]c12

C-O: hydroxyl radical, [OH] + [CH2]c1cccc2cc(Br)[nH]c12; 347
C-C: [CH2]O + Brc1cc2ccc[c]c2[nH]1; 432
C-Br: OCc1cccc2c[c][nH]c12 + bromine atom, [Br]; 362
O-H: [O]Cc1cccc2cc(Br)[nH]c12 + hydrogen atom, [H]; 441
C-H: O[CH]c1cccc2cc(Br)[nH]c12 + hydrogen atom, [H]; 349
C-H: OCc1[c]ccc2cc(Br)[nH]c12 + hydrogen atom, [H]; 474
C-H: OCc1c[c]cc2cc(Br)[nH]c12 + hydrogen atom, [H]; 473
C-H: OCc1cc[c]c2cc(Br)[nH]c12 + hydrogen atom, [H]; 475
C-H: OCc1cccc2[c]c(Br)[nH]c12 + hydrogen atom, [H]; 506
N-H: OCc1cccc2c1[N]C(Br)=C2 + hydrogen atom, [H]; 378